**Geometry, calculated (gas phase, Å, at the energy minimum)**

10
C2H2ClN3OS
N 0.904 0.978 -0.052
N -2.179 -0.247 -1.219
H 0.638 1.923 -0.302
C -0.188 0.141 -0.305
N -1.268 0.634 -0.967
H 2.077 0.688 1.403
C -0.280 -1.200 -0.023
O 1.175 1.014 1.353
S -1.765 -1.753 -0.619
Cl 0.885 -2.179 0.730
SMILES: ONc1nnsc1Cl

9
CH2N4OS
N 0.959 0.045 0.931
O 0.685 1.092 -1.613
N -1.002 -1.110 0.564
S 0.835 -1.049 2.120
N -0.601 -1.707 1.638
C -0.112 -0.133 0.192
H 0.738 2.029 -1.412
H -1.054 0.169 -1.529
N -0.447 0.663 -0.890
SMILES: ONc1nnsn1

22
C7H6N6O3
N -3.176 0.439 -0.194
N -1.325 -2.515 0.574
C 0.407 0.190 0.147
O -0.712 -2.887 -0.670
O -0.971 1.861 -0.795
H -1.914 2.011 -0.934
H -1.833 -3.339 0.877
N 4.152 2.083 0.026
H 1.129 2.711 -0.983
C 1.674 0.893 0.070
C 1.910 2.137 -0.512
C -0.799 0.638 -0.247
C 2.817 0.315 0.617
N 3.121 2.698 -0.523
C -2.253 -1.506 0.299
H 2.779 -0.653 1.102
N 4.013 0.893 0.595
C -2.016 -0.143 -0.058
O -4.121 -0.501 0.093
N -3.537 -1.704 0.379
H 0.422 -0.784 0.617
H 0.229 -2.837 -0.480
SMILES: ONc1nonc1/C(O)=C/c1cnnnc1